Bond strengths (calculated, gas phase, 298.15 K, some bonds left out, ±0.5 kcal/mol):

**CC(C)c1ccnc(O)c1**

bond,radicals formed,bond dissociation enthalpy (kcal/mol)
C-O,CC(C)c1c[c]ncc1 + [OH],115.0
C-H,CC(C)c1[c]c(O)ncc1 + [H],114.4
C-H,CC(C)c1[c]cnc(O)c1 + [H],114.1
C-H,CC(C)c1c[c]nc(O)c1 + [H],108.5
C-H,[CH2]C(C)c1ccnc(O)c1 + [H],101.8
C-C,C[CH]C + Oc1c[c]ccn1,101.5
O-H,CC(C)c1ccnc([O])c1 + [H],96.9
C-H,C[C](C)c1ccnc(O)c1 + [H],87.2
C-C,[CH3] + C[CH]c1ccnc(O)c1,77.7

**O=CC1CCCC(C(=O)O)O1**

bond,radicals formed,bond dissociation enthalpy (kcal/mol)
O-H,[O]C(=O)C1CCCC(C=O)O1 + [H],110.3
C-O,O=[C]C1CCCC(C=O)O1 + [OH],108.7
C-H,O=CC1[CH]CCC(C(=O)O)O1 + [H],101.1
C-H,O=CC1CC[CH]C(C(=O)O)O1 + [H],100.5
C-H,O=CC1C[CH]CC(C(=O)O)O1 + [H],99.6
C-H,O=[C]C1CCCC(C(=O)O)O1 + [H],90.4
C-C,O=CC1CCC[CH]O1 + O=[C]O,87.7
C-C,[CH]=O + O=C(O)C1CCC[CH]O1,79.6

**C#CCC=CC=CC=C**

bond,radicals formed,bond dissociation enthalpy (kcal/mol)
C-H,[C]#CCC=CC=CC=C + [H],133.4
C-C,[CH]=CCC#C + [CH]=CC=C,119.1
C-C,[CH]=CC=CCC#C + [CH]=C,117.7
C-H,[CH]=CC=CC=CCC#C + [H],111.9
C-H,C#CC[C]=CC=CC=C + [H],110.3
C-H,C#CCC=C[C]=CC=C + [H],103.8
C-H,C#CCC=CC=[C]C=C + [H],103.8
C-C,[C]#C + [CH2]C=CC=CC=C,102.0
C-H,C#CCC=[C]C=CC=C + [H],97.8
C-H,C#CCC=CC=C[C]=C + [H],97.3
C-C,C#C[CH2] + [CH]=CC=CC=C,90.6
C-H,C#C[CH]C=CC=CC=C + [H],72.5

**NC(=O)C1CCC(=O)C(Cl)C1**

bond,radicals formed,bond dissociation enthalpy (kcal/mol)
N-H,[NH]C(=O)C1CCC(=O)C(Cl)C1 + [H],112.4
C-H,NC(=O)C1[CH]CC(=O)C(Cl)C1 + [H],99.6
C-N,[NH2] + O=[C]C1CCC(=O)C(Cl)C1,99.4
C-H,NC(=O)C1[CH]C(Cl)C(=O)CC1 + [H],98.7
C-H,NC(=O)[C]1CCC(=O)C(Cl)C1 + [H],93.4
C-H,NC(=O)C1C[CH]C(=O)C(Cl)C1 + [H],91.4
C-H,NC(=O)C1CCC(=O)[C](Cl)C1 + [H],88.2
C-C,N[C]=O + O=C1CC[CH]CC1Cl,86.7
C-Cl,NC(=O)C1C[CH]C(=O)CC1 + [Cl],77.3

**C[Si](C)(C)COP(=O)(O)O**

bond,radicals formed,bond dissociation enthalpy (kcal/mol)
O-P,C[Si](C)(C)CO[P](=O)O + [OH],123.1
O-H,C[Si](C)(C)COP([O])(=O)O + [H],114.1
O-P,C[Si](C)(C)C[O] + O=[P](O)O,103.9
C-H,[CH2][Si](C)(C)COP(=O)(O)O + [H],101.7
C-H,C[Si](C)(C)[CH]OP(=O)(O)O + [H],94.8
C-Si,[CH3] + C[Si](C)COP(=O)(O)O,94.0
C-Si,C[Si](C)C + [CH2]OP(=O)(O)O,88.3
C-O,[CH2][Si](C)(C)C + [O]P(=O)(O)O,87.8